## Calculated acidities of Nc1cc(Cc2ccccc2)n[nH]1 (isolated molecules, 298.15 K, machine-learned potential, ±0.02 eV)

ion formed: atom, deprotonation enthalpy (eV)
Nc1cc(Cc2ccccc2)n[n-]1: N, 15.164
[NH-]c1cc(Cc2ccccc2)n[nH]1: N, 15.521